## Isomers (calculated, isolated molecules, 298.15 K)

### C11H11NOS (±0.6 kcal/mol)

isomer: ΔH relative to the lowest isomer listed (kcal/mol)
N#Cc1ccc([C@H](CS)CC=O)cc1: 0.0
c1csc(COCc2ccncc2)c1: 10.6
c1coc(CSCc2ccncc2)c1: 9.5

### C9H16N4O4SSi (±0.8 kcal/mol)

C/C(=N\OC(N)=O)N(O)c1snc([Si](C)(C)C)c1O: 22.9
C[C@H](c1c(C(=O)O)nnnc1S(N)(=O)=O)[Si](C)(C)C: 0.0

### C6H13NOS (±0.19 kcal/mol)

C[C@]1(O)SCCC[C@@H]1N: 0.7
C[C@]1(O)SCCC[C@H]1N: 0.0

### C17H18N2O4S (±0.3 kcal/mol)

O=C(NCc1cccs1)O[C@H]1CCCc2c(/C=N/O)cccc2O1: 0.0
O=C(NCc1cccs1)O[C@H]1CCCc2c(/C=N\O)cccc2O1: 0.2